Conformers of CO[C@@](O)(/C=N/[C@H]1CCCNC1)c1ccccc1C (calculated, gas phase, atoms numbered as in the SMILES, hydrogens last, from a machine-learned potential, ±0.004 eV):

conformer: shape | relative energy (eV)
1: C1-O2-C3-O4 59°; O2-C3-O4-H23 103°; O2-C3-C5-N6 -116°; C5-N6-C7-C8 114°; O2-C3-C13-C14 142°; N6 on C7 axial; hydrogen bond O4-H···N6 1.97 Å | 0.000
2: C1-O2-C3-O4 65°; O2-C3-O4-H23 56°; O2-C3-C5-N6 8°; C5-N6-C7-C8 119°; O2-C3-C13-C14 135°; N6 on C7 axial | 0.143
3: C1-O2-C3-O4 -59°; O2-C3-O4-H23 -72°; O2-C3-C5-N6 -121°; C5-N6-C7-C8 118°; O2-C3-C13-C14 0°; N6 on C7 axial | 0.176
4: C1-O2-C3-O4 -165°; O2-C3-O4-H23 85°; O2-C3-C5-N6 -95°; C5-N6-C7-C8 115°; O2-C3-C13-C14 12°; N6 on C7 axial; hydrogen bond O4-H···N6 2.10 Å | 0.220
5: C1-O2-C3-O4 50°; O2-C3-O4-H23 104°; O2-C3-C5-N6 -119°; C5-N6-C7-C8 126°; O2-C3-C13-C14 -19°; hydrogen bond O4-H···N6 2.00 Å | 0.273